Vibrations, calculated (isolated molecules, harmonic)

**C=CC/C(CCN)=N\C, C7H14N2**

Harmonic vibrations (cm^-1): 48, 64, 82, 109, 148, 197, 212, 275, 305, 320, 353, 421, 485, 554, 592, 652, 785, 874, 893, 925, 937, 938, 955, 1016, 1046, 1069, 1092, 1110, 1131, 1143, 1200, 1216, 1238, 1263, 1312, 1328, 1358, 1404, 1433, 1437, 1455, 1458, 1485, 1502, 1504, 1523, 1651, 1690, 1720, 3002, 3015, 3022, 3042, 3058, 3076, 3090, 3102, 3130, 3142, 3153, 3238, 3500, 3586
Zero-point energy: 128.8 kcal/mol
Entropy at 298.15 K (vibrations below 60 cm^-1 counted as 60): 430.5 J/(mol K)
Rotational constants (GHz): 2.860, 0.907, 0.751

**C=CC/C(CCO)=N/C, C7H13NO**

Harmonic vibrations (cm^-1): 43, 71, 98, 108, 134, 187, 232, 290, 325, 376, 385, 400, 464, 538, 607, 670, 798, 878, 902, 941, 944, 976, 1022, 1037, 1048, 1087, 1100, 1123, 1168, 1187, 1231, 1242, 1279, 1316, 1336, 1365, 1407, 1419, 1433, 1456, 1475, 1481, 1501, 1514, 1527, 1684, 1719, 3023, 3029, 3037, 3052, 3092, 3102, 3105, 3128, 3133, 3140, 3164, 3234, 3800
Zero-point energy: 120.9 kcal/mol
Entropy at 298.15 K (vibrations below 60 cm^-1 counted as 60): 425.3 J/(mol K)
Rotational constants (GHz): 1.905, 1.311, 0.984

**C=CC/C(CCO)=N\C, C7H13NO**

Harmonic vibrations (cm^-1): 48, 72, 87, 129, 154, 177, 213, 283, 331, 349, 440, 490, 561, 606, 631, 635, 789, 886, 910, 943, 948, 964, 1022, 1052, 1074, 1090, 1109, 1116, 1142, 1175, 1228, 1260, 1269, 1326, 1356, 1401, 1407, 1436, 1449, 1454, 1466, 1482, 1500, 1509, 1527, 1688, 1719, 3010, 3020, 3023, 3038, 3061, 3076, 3093, 3097, 3132, 3143, 3158, 3239, 3722
Zero-point energy: 121.1 kcal/mol
Entropy at 298.15 K (vibrations below 60 cm^-1 counted as 60): 422.1 J/(mol K)
Rotational constants (GHz): 2.362, 1.078, 0.889

**C=CC/C(CN)=N/C, C6H12N2**

Harmonic vibrations (cm^-1): 38, 52, 85, 98, 172, 240, 272, 307, 344, 397, 427, 538, 614, 731, 792, 848, 904, 937, 947, 986, 1024, 1043, 1067, 1120, 1130, 1152, 1178, 1234, 1282, 1302, 1320, 1328, 1422, 1439, 1454, 1481, 1495, 1502, 1544, 1658, 1686, 1726, 3018, 3033, 3050, 3087, 3097, 3112, 3112, 3140, 3154, 3234, 3504, 3593
Zero-point energy: 110.7 kcal/mol
Entropy at 298.15 K (vibrations below 60 cm^-1 counted as 60): 410.6 J/(mol K)
Rotational constants (GHz): 2.888, 1.310, 1.016

**C=CC/C(COC(C)=O)=N/C, C8H13NO2**

Harmonic vibrations (cm^-1): 35, 45, 58, 78, 92, 97, 138, 186, 246, 279, 311, 343, 362, 420, 434, 531, 579, 609, 656, 770, 824, 866, 907, 941, 944, 982, 1014, 1025, 1058, 1073, 1081, 1111, 1128, 1169, 1225, 1267, 1277, 1310, 1322, 1325, 1403, 1418, 1440, 1455, 1478, 1481, 1485, 1488, 1495, 1518, 1686, 1722, 1800, 3027, 3057, 3066, 3084, 3098, 3118, 3119, 3139, 3141, 3142, 3151, 3183, 3234
Zero-point energy: 126.6 kcal/mol
Entropy at 298.15 K (vibrations below 60 cm^-1 counted as 60): 475.4 J/(mol K)
Rotational constants (GHz): 1.540, 0.748, 0.580

**C=CC/C(CS)=N/C, C6H11NS**

Harmonic vibrations (cm^-1): 39, 45, 75, 93, 159, 204, 217, 310, 324, 378, 418, 534, 580, 694, 737, 813, 834, 917, 941, 948, 1004, 1025, 1054, 1093, 1113, 1157, 1181, 1246, 1262, 1294, 1321, 1334, 1435, 1455, 1478, 1480, 1498, 1525, 1686, 1716, 2703, 3015, 3046, 3079, 3084, 3112, 3130, 3141, 3142, 3156, 3236
Zero-point energy: 99.3 kcal/mol
Entropy at 298.15 K (vibrations below 60 cm^-1 counted as 60): 422.1 J/(mol K)
Rotational constants (GHz): 1.908, 1.207, 0.823